# Bonds broken and formed, calculated (isolated molecules, 298.15 K, bond dissociation enthalpies in kcal/mol, machine-learned potential, ±0.6 kcal/mol)

CC(=O)C1CCC(C(C)C)CC1 + C → CC(=O)C1CCC(C(C)(C)C)CC1 + [H][H]; broken C-H in CC(=O)C1CCC(C(C)C)CC1 96.2, C-H in C 104.7; formed C-C in CC(=O)C1CCC(C(C)(C)C)CC1 85.4, H-H in [H][H] 104.1; ΔH 200.9 - 189.5 = 11.4 kcal/mol

FC(F)(F)CC#CCCc1ccccc1 + F → FCC(F)(F)F + C#CCCc1ccccc1; broken C-C in FC(F)(F)CC#CCCc1ccccc1 126.2, F-H in F 136.3; formed C-F in FCC(F)(F)F 110.3, C-H in C#CCCc1ccccc1 133.2; ΔH 262.5 - 243.5 = 19.0 kcal/mol